Computed reaction enthalpies from bond strengths (isolated molecules, 298.15 K, bond dissociation enthalpies in kJ/mol, ±2 kJ/mol):

Oc1cocc1C1CC1 + CCl -> C + Oc1cocc1C1(Cl)CC1
Broken: H-C in Oc1cocc1C1CC1 411, C-Cl in CCl 350
Formed: H-C in C 438, C-Cl in Oc1cocc1C1(Cl)CC1 346
ΔH = 761 - 784 = -23 kJ/mol

O=C(O)C1=NCCO1 + O -> O=C(O)O + C1=NCCO1
Broken: C-C in O=C(O)C1=NCCO1 433, O-H in O 496
Formed: C-O in O=C(O)O 465, C-H in C1=NCCO1 478
ΔH = 929 - 943 = -14 kJ/mol